Calculated conformers (gas phase, atoms numbered as in the SMILES, hydrogens last, ±0.004 eV)

C[C@H]1CO[C@@](NS(=O)(=O)c2ccccc2)(OC(F)(F)F)CC[C@H]1F

conformer	shape	relative energy (eV)
1	O4-C5-N6-S7 -177°; C5-N6-S7-O8 -24°; N6-S7-C10-C11 63°; O4-C5-O16-C17 -42°; C5-O16-C17-F18 78°	0.000
2	O4-C5-N6-S7 -178°; C5-N6-S7-O8 -175°; N6-S7-C10-C11 103°; O4-C5-O16-C17 -39°; C5-O16-C17-F18 80°	0.039
3	O4-C5-N6-S7 174°; C5-N6-S7-O8 52°; N6-S7-C10-C11 101°; O4-C5-O16-C17 82°; C5-O16-C17-F18 -164°	0.054
4	O4-C5-N6-S7 177°; C5-N6-S7-O8 52°; N6-S7-C10-C11 -80°; O4-C5-O16-C17 -37°; C5-O16-C17-F18 -162°	0.109
5	O4-C5-N6-S7 -176°; C5-N6-S7-O8 -171°; N6-S7-C10-C11 100°; O4-C5-O16-C17 74°; C5-O16-C17-F18 -175°	0.154

NC(=O)c1cccc(OCc2ccncc2)c1

conformer	shape	relative energy (eV)
1	H18-N1-C2-O3 159°; N1-C2-C4-C5 -21°; C7-C8-O9-C10 179°; C8-O9-C10-C11 -72°; O9-C10-C11-C12 -32°	0.000
2	H18-N1-C2-O3 -157°; N1-C2-C4-C5 -157°; C7-C8-O9-C10 -177°; C8-O9-C10-C11 -71°; O9-C10-C11-C12 -25°	0.008
3	H18-N1-C2-O3 -160°; N1-C2-C4-C5 15°; C7-C8-O9-C10 176°; C8-O9-C10-C11 -71°; O9-C10-C11-C12 150°	0.013
4	H18-N1-C2-O3 -161°; N1-C2-C4-C5 17°; C7-C8-O9-C10 177°; C8-O9-C10-C11 -177°; O9-C10-C11-C12 4°	0.019
5	H18-N1-C2-O3 160°; N1-C2-C4-C5 -18°; C7-C8-O9-C10 2°; C8-O9-C10-C11 -74°; O9-C10-C11-C12 -22°	0.037

Cc1c(CO)cccc1NN

conformer	shape	relative energy (eV)
1	C2-C3-C4-O5 -68°; C3-C4-O5-H17 -49°; C8-C9-N10-N11 21°; C9-N10-N11-H22 35°	0.000
2	C2-C3-C4-O5 -65°; C3-C4-O5-H17 -50°; C8-C9-N10-N11 -22°; C9-N10-N11-H22 83°	0.000
3	C2-C3-C4-O5 -66°; C3-C4-O5-H17 -179°; C8-C9-N10-N11 -22°; C9-N10-N11-H22 83°	0.061
4	C2-C3-C4-O5 69°; C3-C4-O5-H17 177°; C8-C9-N10-N11 -21°; C9-N10-N11-H22 83°	0.068
5	C2-C3-C4-O5 179°; C3-C4-O5-H17 -180°; C8-C9-N10-N11 21°; C9-N10-N11-H22 34°	0.080

CC(C)(C)[C@H]1C[C@H]2CC[C@@](N)(CN)C[C@H]21

conformer	shape	relative energy (eV)
1	C1-C2-C5-C6 -53°; C9-C10-N11-H33 68°; C9-C10-C12-N13 -63°; C10-C12-N13-H37 83°	0.000
2	C1-C2-C5-C6 67°; C9-C10-N11-H33 48°; C9-C10-C12-N13 176°; C10-C12-N13-H37 54°	0.012
3	C1-C2-C5-C6 -54°; C9-C10-N11-H33 163°; C9-C10-C12-N13 179°; C10-C12-N13-H37 -76°	0.031
4	C1-C2-C5-C6 -53°; C9-C10-N11-H33 -180°; C9-C10-C12-N13 -66°; C10-C12-N13-H37 -85°	0.050
5	C1-C2-C5-C6 67°; C9-C10-N11-H33 53°; C9-C10-C12-N13 56°; C10-C12-N13-H37 162°	0.053

CC(C)(C)[C@H]1C[C@H]2CC[C@@](N)(CN)C[C@@H]21

conformer	shape	relative energy (eV)
1	C1-C2-C5-C6 -53°; C9-C10-N11-H33 48°; C9-C10-C12-N13 175°; C10-C12-N13-H37 173°; C6 on C7 equatorial; N11 on C10 equatorial; C12 on C10 axial; C5 on C15 equatorial	0.000
2	C1-C2-C5-C6 -53°; C9-C10-N11-H33 46°; C9-C10-C12-N13 -70°; C10-C12-N13-H37 -81°; C6 on C7 equatorial; N11 on C10 equatorial; C12 on C10 axial; C5 on C15 equatorial	0.015
3	C1-C2-C5-C6 -54°; C9-C10-N11-H33 170°; C9-C10-C12-N13 -179°; C10-C12-N13-H37 158°; C6 on C7 equatorial; N11 on C10 equatorial; C12 on C10 axial; C5 on C15 equatorial	0.017
4	C1-C2-C5-C6 67°; C9-C10-N11-H33 178°; C9-C10-C12-N13 -65°; C10-C12-N13-H37 160°; C6 on C7 equatorial; N11 on C10 equatorial; C12 on C10 axial; C5 on C15 equatorial	0.064
5	C1-C2-C5-C6 67°; C9-C10-N11-H33 -55°; C9-C10-C12-N13 -172°; C10-C12-N13-H37 -58°; C6 on C7 equatorial; N11 on C10 equatorial; C12 on C10 axial; C5 on C15 equatorial	0.070

CC(=O)O[C@H](CCO)c1ccc(C(F)(F)F)cc1

conformer	shape	relative energy (eV)
1	C1-C2-O4-C5 -176°; C2-O4-C5-C6 -98°; O4-C5-C6-C7 64°; C5-C6-C7-O8 60°; C6-C7-O8-H27 -80°; hydrogen bond O8-H···O3 2.00 Å	0.000
2	C1-C2-O4-C5 -179°; C2-O4-C5-C6 -82°; O4-C5-C6-C7 177°; C5-C6-C7-O8 -54°; C6-C7-O8-H27 -60°	0.100
3	C1-C2-O4-C5 -176°; C2-O4-C5-C6 -160°; O4-C5-C6-C7 178°; C5-C6-C7-O8 -56°; C6-C7-O8-H27 -69°	0.116
4	C1-C2-O4-C5 -178°; C2-O4-C5-C6 -161°; O4-C5-C6-C7 66°; C5-C6-C7-O8 61°; C6-C7-O8-H27 69°	0.126
5	C1-C2-O4-C5 178°; C2-O4-C5-C6 -84°; O4-C5-C6-C7 -62°; C5-C6-C7-O8 69°; C6-C7-O8-H27 -54°	0.145